Heats of reaction (computed, isolated molecules, 298.15 K, machine-learned potential, ±3 kJ/mol)

reaction,type,reaction enthalpy (kJ/mol),ΔG (kJ/mol),log10 K
CC1CCNC(C)C1 + ClCl ⇌ CC1CC(C)C(Cl)CN1 + Cl,chlorination of a saturated carbon,-134,-132,23.1
CC1CCNC2(S(N)(=O)=O)CCNCC12 + ClCl ⇌ CC1CCNC2(S(N)(=O)=O)CC(Cl)NCC12 + Cl,chlorination of a saturated carbon,-122,-122,21.4
CC1CCNCC1(C)Br ⇌ CC1=CNCCC1C + Br,loss of hydrogen bromide,64,15,-2.6